Conformers of O/N=C\c1ccncc1Cc1ccccn1, computed (gas phase, atoms numbered as in the SMILES, hydrogens last, machine-learned potential, ±0.004 eV)

| conformer | shape | energy above the lowest (eV) |
| --- | --- | --- |
| 1 | H17-O1-N2-C3 177°; N2-C3-C4-C5 39°; C8-C9-C10-C11 91°; C9-C10-C11-C12 -91° | 0.000 |
| 2 | H17-O1-N2-C3 177°; N2-C3-C4-C5 40°; C8-C9-C10-C11 88°; C9-C10-C11-C12 -103° | 0.001 |
| 3 | H17-O1-N2-C3 -177°; N2-C3-C4-C5 -26°; C8-C9-C10-C11 116°; C9-C10-C11-C12 -50° | 0.002 |